## Conformers (calculated, gas phase, atoms numbered as in the SMILES, hydrogens last, machine-learned potential, ±0.004 eV)

### FC(F)[C@@H]1C[C@H](/N=C\c2ccno2)[C@H](Nc2ncco2)C1

| conformer | shape | ΔE (eV) |
| --- | --- | --- |
| 1 | F1-C2-C4-C5 180°; C5-C6-N7-C8 139°; N7-C8-C9-C10 19°; C6-C14-N15-C16 78°; C14-N15-C16-N17 15° | 0.000 |
| 2 | F1-C2-C4-C5 -177°; C5-C6-N7-C8 87°; N7-C8-C9-C10 178°; C6-C14-N15-C16 171°; C14-N15-C16-N17 16° | 0.047 |
| 3 | F1-C2-C4-C5 -63°; C5-C6-N7-C8 94°; N7-C8-C9-C10 170°; C6-C14-N15-C16 70°; C14-N15-C16-N17 16° | 0.081 |
| 4 | F1-C2-C4-C5 -61°; C5-C6-N7-C8 82°; N7-C8-C9-C10 -9°; C6-C14-N15-C16 170°; C14-N15-C16-N17 -15° | 0.104 |
| 5 | F1-C2-C4-C5 60°; C5-C6-N7-C8 80°; N7-C8-C9-C10 176°; C6-C14-N15-C16 169°; C14-N15-C16-N17 -16° | 0.127 |

### FC(F)[C@@H]1C[C@@H](/N=C/c2ccsc2)[C@H](OC(F)(F)F)CN1

| conformer | shape | ΔE (eV) |
| --- | --- | --- |
| 1 | F1-C2-C4-C5 -58°; C5-C6-N7-C8 -119°; N7-C8-C9-C10 0°; C6-C14-O15-C16 122°; C14-O15-C16-F17 59°; C2 on C4 equatorial; N7 on C6 axial; O15 on C14 axial | 0.000 |
| 2 | F1-C2-C4-C5 -57°; C5-C6-N7-C8 -116°; N7-C8-C9-C10 0°; C6-C14-O15-C16 176°; C14-O15-C16-F17 81°; C2 on C4 equatorial; N7 on C6 axial; O15 on C14 axial | 0.041 |
| 3 | F1-C2-C4-C5 69°; C5-C6-N7-C8 -125°; N7-C8-C9-C10 -3°; C6-C14-O15-C16 108°; C14-O15-C16-F17 -178°; C2 on C4 equatorial; N7 on C6 axial; O15 on C14 axial | 0.086 |
| 4 | F1-C2-C4-C5 -60°; C5-C6-N7-C8 -130°; N7-C8-C9-C10 -177°; C6-C14-O15-C16 134°; C14-O15-C16-F17 57°; C2 on C4 axial; N7 on C6 equatorial; O15 on C14 equatorial | 0.131 |
| 5 | F1-C2-C4-C5 -169°; C5-C6-N7-C8 -120°; N7-C8-C9-C10 -2°; C6-C14-O15-C16 175°; C14-O15-C16-F17 -161°; C2 on C4 equatorial; N7 on C6 axial; O15 on C14 axial | 0.142 |

### FC(F)[C@@H]1C[C@H](/N=C/c2ccsc2)[C@@H](OC(F)(F)F)CN1

| conformer | shape | ΔE (eV) |
| --- | --- | --- |
| 1 | F1-C2-C4-C5 179°; C5-C6-N7-C8 130°; N7-C8-C9-C10 -2°; C6-C14-O15-C16 -136°; C14-O15-C16-F17 63°; C2 on C4 equatorial; N7 on C6 equatorial; O15 on C14 equatorial | 0.000 |
| 2 | F1-C2-C4-C5 61°; C5-C6-N7-C8 130°; N7-C8-C9-C10 0°; C6-C14-O15-C16 -134°; C14-O15-C16-F17 65°; C2 on C4 equatorial; N7 on C6 equatorial; O15 on C14 equatorial | 0.040 |
| 3 | F1-C2-C4-C5 179°; C5-C6-N7-C8 133°; N7-C8-C9-C10 -179°; C6-C14-O15-C16 -134°; C14-O15-C16-F17 -177°; C2 on C4 equatorial; N7 on C6 equatorial; O15 on C14 equatorial | 0.041 |
| 4 | F1-C2-C4-C5 59°; C5-C6-N7-C8 130°; N7-C8-C9-C10 -2°; C6-C14-O15-C16 -134°; C14-O15-C16-F17 63°; C2 on C4 equatorial; N7 on C6 equatorial; O15 on C14 equatorial | 0.081 |
| 5 | F1-C2-C4-C5 59°; C5-C6-N7-C8 135°; N7-C8-C9-C10 -178°; C6-C14-O15-C16 -135°; C14-O15-C16-F17 -58°; C2 on C4 equatorial; N7 on C6 equatorial; O15 on C14 equatorial | 0.123 |

### FC(F)[C@@H]1C[C@@H](S)CN1

| conformer | shape | ΔE (eV) |
| --- | --- | --- |
| 1 | F1-C2-C4-C5 -62°; C5-C6-S7-H15 -54° | 0.000 |
| 2 | F1-C2-C4-C5 -64°; C5-C6-S7-H15 57° | 0.028 |
| 3 | F1-C2-C4-C5 -63°; C5-C6-S7-H15 -174° | 0.030 |
| 4 | F1-C2-C4-C5 -61°; C5-C6-S7-H15 45° | 0.035 |
| 5 | F1-C2-C4-C5 -64°; C5-C6-S7-H15 -69° | 0.048 |

### FC(F)[C@@H]1C[C@H](S)c2nsnc21

| conformer | shape | ΔE (eV) |
| --- | --- | --- |
| 1 | F1-C2-C4-C5 -62°; C5-C6-S7-H18 -164° | 0.000 |
| 2 | F1-C2-C4-C5 54°; C5-C6-S7-H18 -58° | 0.004 |
| 3 | F1-C2-C4-C5 -62°; C5-C6-S7-H18 -174° | 0.017 |
| 4 | F1-C2-C4-C5 55°; C5-C6-S7-H18 63° | 0.052 |
| 5 | F1-C2-C4-C5 -57°; C5-C6-S7-H18 -68° | 0.069 |

### FC(F)[C@@H]1C[C@@]1(/N=N/[C@@H]1CNCCSC1)C(F)(F)F

| conformer | shape | ΔE (eV) |
| --- | --- | --- |
| 1 | F1-C2-C4-C5 143°; C5-C6-N7-N8 -23°; N7-N8-C9-C10 -124°; C5-C6-C16-F17 -88° | 0.000 |
| 2 | F1-C2-C4-C5 148°; C5-C6-N7-N8 -19°; N7-N8-C9-C10 -41°; C5-C6-C16-F17 152° | 0.066 |
| 3 | F1-C2-C4-C5 -113°; C5-C6-N7-N8 15°; N7-N8-C9-C10 129°; C5-C6-C16-F17 29° | 0.071 |
| 4 | F1-C2-C4-C5 -99°; C5-C6-N7-N8 -103°; N7-N8-C9-C10 5°; C5-C6-C16-F17 38° | 0.157 |
| 5 | F1-C2-C4-C5 24°; C5-C6-N7-N8 13°; N7-N8-C9-C10 122°; C5-C6-C16-F17 30° | 0.158 |